# Vibrations of NN1CC[C@@H](C=O)C1, C5H10N2O, computed (gas phase, harmonic)

Vibrational wavenumbers, cm⁻¹: 36, 92, 185, 260, 290, 352, 402, 415, 565, 618, 662, 800, 855, 921, 951, 957, 982, 991, 1047, 1105, 1132, 1159, 1201, 1211, 1242, 1248, 1278, 1319, 1337, 1357, 1379, 1398, 1423, 1500, 1513, 1527, 1669, 1780, 2916, 2944, 2970, 3060, 3068, 3102, 3120, 3129, 3381, 3561
Zero-point energy: 4.241 eV
Entropy at 298.15 K (vibrations below 60 cm^-1 counted as 60): 366.9 J/(mol K)
Rotational constants (GHz): 3.826, 1.466, 1.233